## Conformers, computed (gas phase, atoms numbered as in the SMILES, hydrogens last, ±0.1 kcal/mol)

### CC(C)CCCc1ccccc1

conformer  shape                                                                    energy above the lowest (kcal/mol)
1          C1-C2-C4-C5 174°; C2-C4-C5-C6 -174°; C4-C5-C6-C7 -63°; C5-C6-C7-C8 -73°  0.00
2          C1-C2-C4-C5 175°; C2-C4-C5-C6 -176°; C4-C5-C6-C7 64°; C5-C6-C7-C8 72°    0.03
3          C1-C2-C4-C5 62°; C2-C4-C5-C6 175°; C4-C5-C6-C7 180°; C5-C6-C7-C8 89°     0.04
4          C1-C2-C4-C5 56°; C2-C4-C5-C6 60°; C4-C5-C6-C7 61°; C5-C6-C7-C8 70°       0.05
5          C1-C2-C4-C5 180°; C2-C4-C5-C6 -59°; C4-C5-C6-C7 -175°; C5-C6-C7-C8 91°   0.30

### NC(=O)/C=N/Cc1ccc(N)cc1

conformer  shape                                                                                          energy above the lowest (kcal/mol)
1          H14-N1-C2-O3 -1°; N1-C2-C4-N5 -1°; C4-N5-C6-C7 0°; N5-C6-C7-C8 -88°; C9-C10-N11-H21 158°       0.00
2          H14-N1-C2-O3 178°; N1-C2-C4-N5 -1°; C4-N5-C6-C7 -117°; N5-C6-C7-C8 83°; C9-C10-N11-H21 -27°    0.41
3          H14-N1-C2-O3 -178°; N1-C2-C4-N5 0°; C4-N5-C6-C7 118°; N5-C6-C7-C8 -103°; C9-C10-N11-H21 157°   0.43
4          H14-N1-C2-O3 -177°; N1-C2-C4-N5 -1°; C4-N5-C6-C7 115°; N5-C6-C7-C8 -81°; C9-C10-N11-H21 -157°  0.45
5          H14-N1-C2-O3 -180°; N1-C2-C4-N5 3°; C4-N5-C6-C7 119°; N5-C6-C7-C8 71°; C9-C10-N11-H21 157°     0.50